## Bonds broken and formed (calculated, isolated molecules, 298.15 K, bond dissociation enthalpies in kJ/mol, from a machine-learned potential, ±2 kJ/mol)

CN=C(CCF)OC + ClCl -> Cl + COC(CCF)=NCCl; broken H-C in CN=C(CCF)OC 375, Cl-Cl in ClCl 242; formed H-Cl in Cl 431, C-Cl in COC(CCF)=NCCl 314; ΔH 617 - 745 = -128 kJ/mol

CN=C(CCN)OC + F -> NCF + CN=C(C)OC; broken C-C in CN=C(CCN)OC 317, F-H in F 570; formed C-F in NCF 475, C-H in CN=C(C)OC 399; ΔH 887 - 874 = 13 kJ/mol

CN=C(CCO)B(O)O + ClCl -> Cl + OCCC(=NCCl)B(O)O; broken H-C in CN=C(CCO)B(O)O 357, Cl-Cl in ClCl 242; formed H-Cl in Cl 431, C-Cl in OCCC(=NCCl)B(O)O 288; ΔH 599 - 719 = -120 kJ/mol